Torsional energies, calculated (isolated molecules, the rest relaxed at each angle, atoms numbered as in the SMILES, hydrogens last, ±0.4 kJ/mol)

**CC(=O)Nc1cccc(C)c1**

C1-C2-N4-C5 angle (degrees): relative energy (kJ/mol)
- -150: 6
- -120: 27
- -90: 47
- -60: 24
- -30: 12
- 0: 9
- 30: 12
- 60: 24
- 90: 47
- 120: 27
- 150: 6
- 180: 0

**CS[C@@H](C)N=O**

C1-S2-C3-C4 angle (degrees): relative energy (kJ/mol)
- -150: 13
- -120: 25
- -90: 20
- -60: 9
- -30: 10
- 0: 19
- 30: 22
- 60: 20
- 90: 19
- 120: 16
- 150: 5
- 180: 1

**C/C(O)=C/CCl**

C2-C4-C5-Cl6 angle (degrees): relative energy (kJ/mol)
- -150: 4
- -120: 0
- -90: 1
- -60: 9
- -30: 22
- 0: 27
- 30: 22
- 60: 9
- 90: 1
- 120: 0
- 150: 4
- 180: 8